**Effects of one substituent, calculated (gas phase, 298.15 K, ±0.5 kcal/mol)**

**Bond dissociation enthalpy**

substituent: molecule, product, bond dissociation enthalpy (kcal/mol)
isopropyl: CC#CC(CC(C)C)OC(C)=O, CC#C[CH]OC(C)=O + [CH2]C(C)C, 78.6
difluoromethyl: CC#CC(CC(F)F)OC(C)=O, CC#C[CH]OC(C)=O + [CH2]C(F)F, 80.1
methylthio: CC#CC(CSC)OC(C)=O, CC#C[CH]OC(C)=O + [CH2]SC, 71.5
2-furyl: CC#CC(Cc1ccco1)OC(C)=O, CC#C[CH]OC(C)=O + [CH2]c1ccco1, 63.5
H: CC#CC(C)OC(C)=O, CC#C[CH]OC(C)=O + [CH3], 78.9
4-aminophenyl: CC#CC(Cc1ccc(N)cc1)OC(C)=O, CC#C[CH]OC(C)=O + [CH2]c1ccc(N)cc1, 66.2
4-fluorophenyl: CC#CC(Cc1ccc(F)cc1)OC(C)=O, CC#C[CH]OC(C)=O + [CH2]c1ccc(F)cc1, 67.2

**Oxime formation with NO**

substituent: molecule, product, reaction enthalpy (kcal/mol)
ethynyl: C#CCC(=O)c1cccc(O)c1, C#CCC(=NO)c1cccc(O)c1 + O, -10.0
fluoro: O=C(CF)c1cccc(O)c1, ON=C(CF)c1cccc(O)c1 + O, -10.3
acetoxy: CC(=O)OCC(=O)c1cccc(O)c1, CC(=O)OCC(=NO)c1cccc(O)c1 + O, -8.9
methyl: CCC(=O)c1cccc(O)c1, CCC(=NO)c1cccc(O)c1 + O, -9.2
methylthio: CSCC(=O)c1cccc(O)c1, CSCC(=NO)c1cccc(O)c1 + O, -9.6
cyclopropyl: O=C(CC1CC1)c1cccc(O)c1, ON=C(CC1CC1)c1cccc(O)c1 + O, -9.7
methoxycarbonyl: COC(=O)CC(=O)c1cccc(O)c1, COC(=O)CC(=NO)c1cccc(O)c1 + O, -10.3
dimethylamino: CN(C)CC(=O)c1cccc(O)c1, CN(C)CC(=NO)c1cccc(O)c1 + O, -9.9
carboxy: O=C(O)CC(=O)c1cccc(O)c1, O=C(O)CC(=NO)c1cccc(O)c1 + O, -10.4
chloro: O=C(CCl)c1cccc(O)c1, ON=C(CCl)c1cccc(O)c1 + O, -10.8
ethyl: CCCC(=O)c1cccc(O)c1, CCCC(=NO)c1cccc(O)c1 + O, -9.7
benzyl: O=C(CCc1ccccc1)c1cccc(O)c1, ON=C(CCc1ccccc1)c1cccc(O)c1 + O, -10.1
vinyl: C=CCC(=O)c1cccc(O)c1, C=CCC(=NO)c1cccc(O)c1 + O, -10.2
cyano: N#CCC(=O)c1cccc(O)c1, N#CCC(=NO)c1cccc(O)c1 + O, -10.5
trifluoromethyl: O=C(CC(F)(F)F)c1cccc(O)c1, ON=C(CC(F)(F)F)c1cccc(O)c1 + O, -10.8
tert-butyl: CC(C)(C)CC(=O)c1cccc(O)c1, CC(C)(C)CC(=NO)c1cccc(O)c1 + O, -10.2
isopropyl: CC(C)CC(=O)c1cccc(O)c1, CC(C)CC(=NO)c1cccc(O)c1 + O, -9.9
H: CC(=O)c1cccc(O)c1, CC(=NO)c1cccc(O)c1 + O, -9.7
methoxy: COCC(=O)c1cccc(O)c1, COCC(=NO)c1cccc(O)c1 + O, -10.2
nitro: O=C(C[N+](=O)[O-])c1cccc(O)c1, O=[N+]([O-])CC(=NO)c1cccc(O)c1 + O, -11.1
phenyl: O=C(Cc1ccccc1)c1cccc(O)c1, ON=C(Cc1ccccc1)c1cccc(O)c1 + O, -10.2
hydroxymethyl: O=C(CCO)c1cccc(O)c1, OCCC(=NO)c1cccc(O)c1 + O, -7.8
hydroxy: O=C(CO)c1cccc(O)c1, OCC(=NO)c1cccc(O)c1 + O, -6.9
aminomethyl: NCCC(=O)c1cccc(O)c1, NCCC(=NO)c1cccc(O)c1 + O, -8.4
methylsulfonyl: CS(=O)(=O)CC(=O)c1cccc(O)c1, CS(=O)(=O)CC(=NO)c1cccc(O)c1 + O, -11.4
carbamoyl: NC(=O)CC(=O)c1cccc(O)c1, NC(=O)CC(=NO)c1cccc(O)c1 + O, -11.4
acetamido: CC(=O)NCC(=O)c1cccc(O)c1, CC(=O)NCC(=NO)c1cccc(O)c1 + O, -9.9
mercapto: O=C(CS)c1cccc(O)c1, ON=C(CS)c1cccc(O)c1 + O, -10.8
amino: NCC(=O)c1cccc(O)c1, NCC(=NO)c1cccc(O)c1 + O, -8.5
bromo: O=C(CBr)c1cccc(O)c1, ON=C(CBr)c1cccc(O)c1 + O, -11.0

**Proton affinity**

substituent: molecule, product, proton affinity (kcal/mol)
H: CC(=S)OCOC(F)(F)F, CC(=[SH+])OCOC(F)(F)F, 196.8
fluoro: FCC(=S)OCOC(F)(F)F, FCC(=[SH+])OCOC(F)(F)F, 192.2
cyclopropyl: FC(F)(F)OCOC(=S)CC1CC1, FC(F)(F)OCOC(=[SH+])CC1CC1, 200.2
methylsulfonyl: CS(=O)(=O)CC(=S)OCOC(F)(F)F, CS(=O)(=O)CC(=[SH+])OCOC(F)(F)F, 194.4
2-hydroxyethyl: OCCCC(=S)OCOC(F)(F)F, OCCCC(=[SH+])OCOC(F)(F)F, 202.8
isopropyl: CC(C)CC(=S)OCOC(F)(F)F, CC(C)CC(=[SH+])OCOC(F)(F)F, 200.9